Geometry (computed, isolated molecules, Å, at the energy minimum)

Clc1cc2ccc(Br)cc2o1, C8H4BrClO

15
Clc1cc2ccc(Br)cc2o1
Cl -1.70 2.58 2.84
C -0.93 1.50 1.79
C 0.09 0.64 2.00
C 0.30 -0.01 0.73
C 1.17 -0.99 0.24
C 1.06 -1.37 -1.09
C 0.10 -0.78 -1.91
Br -0.00 -1.34 -3.72
C -0.78 0.19 -1.47
C -0.64 0.54 -0.13
O -1.41 1.47 0.51
H 0.62 0.49 2.93
H 1.92 -1.44 0.88
H 1.72 -2.12 -1.50
H -1.53 0.64 -2.11

Rotational constants (GHz): 2.663, 0.266, 0.242

Clc1cc2ccc(C3CC3)cc2o1, C11H9ClO

22
Clc1cc2ccc(C3CC3)cc2o1
Cl 0.01 5.04 -1.61
C 0.45 3.47 -1.14
C 1.67 2.89 -1.03
C 1.40 1.55 -0.58
C 2.16 0.42 -0.27
C 1.50 -0.73 0.13
C 0.10 -0.80 0.24
C -0.52 -2.07 0.68
C -1.86 -2.50 0.14
C -1.75 -2.06 1.56
C -0.67 0.32 -0.07
C 0.01 1.46 -0.47
O -0.58 2.65 -0.81
H 2.61 3.36 -1.23
H 3.24 0.44 -0.35
H 2.08 -1.61 0.38
H 0.19 -2.86 0.88
H -2.00 -3.55 -0.06
H -2.33 -1.84 -0.57
H -2.15 -1.09 1.82
H -1.82 -2.81 2.34
H -1.75 0.32 0.00

Rotational constants (GHz): 1.941, 0.349, 0.303

Clc1ccc2cc(-c3ccccc3)oc2c1, C14H9ClO

25
Clc1ccc2cc(-c3ccccc3)oc2c1
Cl -0.87 -5.71 -0.95
C -1.07 -4.06 -0.46
C -2.26 -3.69 0.19
C -2.46 -2.38 0.59
C -1.45 -1.44 0.35
C -1.27 -0.04 0.60
C -0.05 0.28 0.10
C 0.70 1.53 0.04
C 0.15 2.70 0.57
C 0.85 3.90 0.52
C 2.11 3.94 -0.07
C 2.66 2.78 -0.60
C 1.96 1.58 -0.55
O 0.57 -0.82 -0.45
C -0.29 -1.86 -0.30
C -0.05 -3.16 -0.72
H -3.02 -4.44 0.36
H -3.38 -2.10 1.09
H -1.95 0.63 1.08
H -0.84 2.68 1.02
H 0.41 4.79 0.93
H 2.66 4.87 -0.11
H 3.64 2.81 -1.05
H 2.39 0.68 -0.96
H 0.85 -3.46 -1.22

Rotational constants (GHz): 1.799, 0.198, 0.178

FC(F)(F)c1cc2ccc(Br)cc2o1, C9H4BrF3O

18
FC(F)(F)c1cc2ccc(Br)cc2o1
F -3.19 1.84 1.28
C -2.60 0.76 1.81
F -2.34 1.02 3.09
F -3.49 -0.23 1.76
C -1.34 0.42 1.09
C -0.07 0.35 1.52
C 0.70 -0.02 0.36
C 2.06 -0.26 0.10
C 2.43 -0.60 -1.19
C 1.47 -0.69 -2.20
Br 2.03 -1.15 -3.94
C 0.12 -0.46 -1.98
C -0.22 -0.13 -0.68
O -1.48 0.14 -0.24
H 0.27 0.53 2.53
H 2.80 -0.19 0.88
H 3.47 -0.79 -1.43
H -0.62 -0.54 -2.77

Rotational constants (GHz): 1.761, 0.188, 0.175